Calculated conformers (gas phase, atoms numbered as in the SMILES, hydrogens last, from a machine-learned potential, ±0.1 kcal/mol)

N#C[C@@H]1CCC[C@H](CO)N1

conformer  shape                                                                           ΔE (kcal/mol)
1          C6-C7-C8-O9 178°; C7-C8-O9-H21 170°; C2 on C3 equatorial; C8 on C7 equatorial   0.00
2          C6-C7-C8-O9 -61°; C7-C8-O9-H21 -43°; C2 on C3 equatorial; C8 on C7 equatorial   0.17
3          C6-C7-C8-O9 -180°; C7-C8-O9-H21 -75°; C2 on C3 equatorial; C8 on C7 equatorial  0.55
4          C6-C7-C8-O9 -62°; C7-C8-O9-H21 -167°; C2 on C3 equatorial; C8 on C7 equatorial  1.42
5          C6-C7-C8-O9 66°; C7-C8-O9-H21 -176°; C2 on C3 equatorial; C8 on C7 equatorial   1.82

N#C[C@@H]1CCC[C@H](Cc2ccccc2)N1

conformer  shape                                                                          ΔE (kcal/mol)
1          C6-C7-C8-C9 177°; C7-C8-C9-C10 98°; C2 on C3 equatorial; C8 on C7 equatorial   0.00
2          C6-C7-C8-C9 65°; C7-C8-C9-C10 -103°; C2 on C3 equatorial; C8 on C7 equatorial  1.15
3          C6-C7-C8-C9 -64°; C7-C8-C9-C10 92°; C2 on C3 equatorial; C8 on C7 equatorial   1.58
4          C6-C7-C8-C9 176°; C7-C8-C9-C10 112°; C2 on C3 axial; C8 on C7 axial            1.66
5          C6-C7-C8-C9 64°; C7-C8-C9-C10 74°; C2 on C3 equatorial; C8 on C7 equatorial    2.09

N#C[C@@H]1CCC[C@H](Cl)N1

conformer  shape                                      ΔE (kcal/mol)
1          C2 on C3 axial; Cl8 on C7 axial            0.00
2          C2 on C3 equatorial; Cl8 on C7 equatorial  3.05
3          C2 on C3 equatorial; Cl8 on C7 equatorial  4.11
4          differs in other angles                    5.28